# Computed enthalpies of homolysis of CP(C)C1OC1C(F)(F)F (isolated molecules, 298.15 K, machine-learned potential, ±0.5 kcal/mol)

| bond | radicals formed | enthalpy of homolysis (kcal/mol) |
| --- | --- | --- |
| C-P | methyl radical, [CH3] + C[P]C1OC1C(F)(F)F | 74.6 |
| C-P | C[P]C + FC(F)(F)C1[CH]O1 | 78.4 |
| C-C | CP(C)C1[CH]O1 + F[C](F)F | 101.3 |
| C-F | CP(C)C1OC1[C](F)F + fluorine atom, [F] | 125.8 |
| C-H | [CH2]P(C)C1OC1C(F)(F)F + hydrogen atom, [H] | 98.3 |
| C-H | CP(C)[C]1OC1C(F)(F)F + hydrogen atom, [H] | 98.1 |
| C-H | CP(C)C1O[C]1C(F)(F)F + hydrogen atom, [H] | 104.2 |